Tautomeric equilibria (computed, isolated molecules, 298.15 K, ±1.7 to 4 kJ/mol)

tautomer A                                     tautomer B                                  ΔH (A to B) (kJ/mol)  ΔG (A to B) (kJ/mol)
CC(C)(C)CNC(O)=CC(F)F                          CC(C)(C)CNC(=O)CC(F)F                       -96                   -96
CC(C)(C)CN=C(O)CC(F)F                          CC(C)(C)CNC(=O)CC(F)F                       -62                   -61
C=COC(CC=S)C1CC1                               C=COC(C=CS)C1CC1                            -5                    -5
C=C(O)Oc1ccc2ccc(C(=O)OC)nc2c1                 COC(=O)c1ccc2ccc(OC(C)=O)cc2n1              -103                  -105
N#CCN=C(S)NCCO                                 N#CCNC(=S)NCCO                              -42                   -41
N#CCNC(S)=NCCO                                 N#CCNC(=S)NCCO                              -45                   -44
COC(O)C(=N)CCF                                 COC(=O)C(N)CCF                              -84                   -85
COC(O)=C(N)CCF                                 COC(=O)C(N)CCF                              -96                   -96
COC(O)C(N)=CCF                                 COC(=O)C(N)CCF                              -97                   -98
CC(C)c1ncc(F)cc1OC=CNc1ccc([Si](C)(C)C)nc1     CC(C)c1ncc(F)cc1OCC=Nc1ccc([Si](C)(C)C)nc1  -5                    -2
CC(C)=C1NC=C(F)C=C1OCC=Nc1ccc([Si](C)(C)C)nc1  CC(C)c1ncc(F)cc1OCC=Nc1ccc([Si](C)(C)C)nc1  -118                  -113
CC(C)=C1NC=C(F)C=C1OC=CNc1ccc([Si](C)(C)C)nc1  CC(C)c1ncc(F)cc1OCC=Nc1ccc([Si](C)(C)C)nc1  -116                  -109
CSC=C(O)SCCC(=O)O                              CSCC(=O)SCCC(=O)O                           -71                   -74
CSCC(=O)SCC=C(O)O                              CSCC(=O)SCCC(=O)O                           -83                   -86
CSC=C(O)SCC=C(O)O                              CSCC(=O)SCCC(=O)O                           -164                  -164
C=C(O)Nc1cnns1                                 CC(=O)Nc1cnns1                              -106                  -106
C=C(O)N=c1cn[nH]s1                             CC(=O)Nc1cnns1                              -139                  -142
CC(=O)N=c1cn[nH]s1                             CC(=O)Nc1cnns1                              -25                   -28
CC(O)=Nc1cnns1                                 CC(=O)Nc1cnns1                              -46                   -47